Calculated vibrations (isolated molecules, harmonic)

**OCCN(Cc1cn[nH]n1)[C@H]1C[C@@H]2CCCC[C@H]2N1, C13H23N5O**

Vibrational wavenumbers, cm⁻¹: 21, 34, 44, 68, 72, 107, 113, 123, 197, 228, 251, 259, 262, 288, 335, 353, 375, 389, 430, 465, 501, 519, 523, 527, 572, 602, 666, 692, 721, 760, 768, 791, 825, 847, 865, 869, 874, 881, 917, 924, 935, 956, 978, 989, 995, 998, 1030, 1053, 1069, 1084, 1090, 1113, 1122, 1126, 1134, 1142, 1157, 1160, 1184, 1186, 1204, 1224, 1228, 1244, 1262, 1270, 1277, 1289, 1298, 1314, 1330, 1342, 1344, 1356, 1358, 1370, 1380, 1386, 1392, 1396, 1402, 1409, 1422, 1430, 1436, 1445, 1472, 1492, 1494, 1496, 1505, 1506, 1511, 1516, 1521, 1540, 1572, 2946, 2985, 2995, 3013, 3025, 3034, 3035, 3040, 3043, 3048, 3061, 3066, 3068, 3072, 3086, 3091, 3100, 3106, 3121, 3278, 3412, 3521, 3684
Zero-point energy: 10.155 eV
Entropy at 298.15 K (vibrations below 60 cm^-1 counted as 60): 555.4 J/(mol K)
Rotational constants (GHz): 0.658, 0.224, 0.198

**OCCN(O)c1ccc(F)c(S)c1, C8H10FNO2S**

Vibrational wavenumbers, cm⁻¹: 33, 50, 92, 123, 136, 163, 187, 238, 266, 277, 288, 342, 372, 416, 438, 452, 474, 497, 541, 598, 618, 699, 721, 738, 837, 845, 887, 901, 938, 947, 959, 980, 1081, 1094, 1112, 1131, 1147, 1226, 1241, 1266, 1284, 1308, 1328, 1375, 1376, 1394, 1430, 1438, 1477, 1521, 1531, 1633, 1650, 2733, 3023, 3037, 3110, 3126, 3181, 3211, 3246, 3796, 3824
Zero-point energy: 4.735 eV
Entropy at 298.15 K (vibrations below 60 cm^-1 counted as 60): 476.3 J/(mol K)
Rotational constants (GHz): 1.253, 0.375, 0.299

**OCCN(O)c1csnn1, C4H7N3O2S**

Vibrational wavenumbers, cm⁻¹: 58, 74, 132, 175, 250, 265, 280, 326, 436, 461, 495, 510, 530, 595, 660, 704, 770, 800, 882, 898, 922, 961, 1018, 1094, 1108, 1116, 1177, 1239, 1272, 1283, 1323, 1371, 1397, 1451, 1471, 1476, 1517, 1586, 3029, 3032, 3085, 3128, 3290, 3727, 3863
Zero-point energy: 3.424 eV
Entropy at 298.15 K (vibrations below 60 cm^-1 counted as 60): 407.0 J/(mol K)
Rotational constants (GHz): 3.634, 0.591, 0.519

**OCCN1[C@H](Oc2ccccc2)C[C@H]2CCCC[C@@]23CCCC[C@H]13, C21H31NO2**

Vibrational wavenumbers, cm⁻¹: 25, 39, 50, 60, 96, 119, 125, 152, 174, 190, 205, 216, 238, 260, 296, 304, 311, 332, 349, 370, 380, 394, 417, 427, 442, 460, 480, 482, 500, 520, 528, 536, 571, 576, 596, 621, 665, 686, 701, 705, 765, 805, 819, 830, 835, 845, 852, 860, 865, 898, 900, 902, 923, 934, 949, 957, 966, 978, 990, 997, 998, 1014, 1016, 1040, 1048, 1066, 1087, 1093, 1095, 1101, 1105, 1112, 1116, 1124, 1134, 1146, 1171, 1174, 1183, 1184, 1191, 1198, 1210, 1224, 1248, 1252, 1268, 1277, 1287, 1291, 1295, 1299, 1305, 1325, 1334, 1351, 1359, 1362, 1366, 1367, 1372, 1375, 1379, 1381, 1389, 1393, 1396, 1403, 1406, 1417, 1446, 1449, 1454, 1486, 1490, 1490, 1492, 1493, 1497, 1500, 1511, 1516, 1517, 1522, 1526, 1532, 1634, 1650, 2893, 2918, 2955, 3006, 3017, 3020, 3022, 3023, 3032, 3034, 3034, 3041, 3046, 3054, 3068, 3073, 3074, 3080, 3084, 3090, 3095, 3097, 3104, 3107, 3118, 3183, 3190, 3203, 3210, 3218, 3794
Zero-point energy: 13.470 eV
Entropy at 298.15 K (vibrations below 60 cm^-1 counted as 60): 609.7 J/(mol K)
Rotational constants (GHz): 0.421, 0.157, 0.138

**OCC[N@]1[C@H]2CCC[C@]21CO[C@H]1CCCS1, C12H21NO2S**

Vibrational wavenumbers, cm⁻¹: 26, 45, 63, 84, 90, 134, 144, 172, 191, 224, 238, 265, 296, 340, 350, 377, 421, 435, 470, 507, 513, 534, 558, 636, 653, 702, 708, 731, 791, 844, 871, 890, 893, 898, 907, 914, 926, 958, 980, 982, 994, 1024, 1039, 1061, 1064, 1074, 1102, 1112, 1128, 1132, 1159, 1167, 1175, 1201, 1206, 1236, 1244, 1258, 1263, 1280, 1290, 1293, 1298, 1309, 1332, 1338, 1351, 1359, 1364, 1366, 1382, 1396, 1414, 1463, 1469, 1484, 1488, 1488, 1490, 1492, 1507, 1507, 1513, 1526, 2994, 3001, 3020, 3034, 3042, 3042, 3052, 3062, 3064, 3070, 3071, 3079, 3082, 3095, 3100, 3102, 3121, 3133, 3138, 3142, 3696
Zero-point energy: 8.849 eV
Entropy at 298.15 K (vibrations below 60 cm^-1 counted as 60): 527.7 J/(mol K)
Rotational constants (GHz): 0.915, 0.288, 0.261

**OCCN1C[C@H]2CCO[C@]2(S[C@H]2CC[C@H]3CCC[C@H]32)C1, C16H27NO2S**

Vibrational wavenumbers, cm⁻¹: 24, 43, 66, 82, 99, 104, 136, 139, 158, 162, 200, 227, 244, 246, 262, 314, 328, 350, 380, 395, 412, 437, 470, 504, 530, 538, 564, 572, 583, 636, 650, 679, 711, 762, 786, 791, 833, 858, 867, 871, 894, 908, 915, 935, 939, 941, 960, 966, 972, 996, 997, 1018, 1028, 1033, 1040, 1066, 1070, 1088, 1099, 1116, 1129, 1138, 1149, 1159, 1173, 1189, 1199, 1204, 1209, 1217, 1223, 1230, 1236, 1249, 1252, 1273, 1277, 1281, 1296, 1301, 1304, 1315, 1329, 1335, 1340, 1342, 1342, 1352, 1360, 1364, 1377, 1380, 1384, 1396, 1412, 1433, 1435, 1472, 1490, 1493, 1497, 1499, 1505, 1506, 1514, 1521, 1526, 1539, 2969, 2996, 3000, 3010, 3023, 3023, 3032, 3037, 3040, 3042, 3054, 3057, 3058, 3071, 3074, 3076, 3084, 3085, 3092, 3097, 3102, 3109, 3113, 3115, 3120, 3142, 3677
Zero-point energy: 11.434 eV
Entropy at 298.15 K (vibrations below 60 cm^-1 counted as 60): 578.6 J/(mol K)
Rotational constants (GHz): 0.470, 0.260, 0.193